## Computed bond dissociation enthalpy by substituent (gas phase, 298.15 K, ±2 kJ/mol)

substituent: molecule | product | bond dissociation enthalpy (kJ/mol)
- benzyl: CCCCCc1ccccc1 | CC[CH]CCc1ccccc1 + [H] | 413.9
- dimethylamino: CCCCN(C)C | CC[CH]CN(C)C + [H] | 412.1
- bromo: CCCCBr | CC[CH]CBr + [H] | 401.7
- cyanomethyl: CCCCCC#N | CC[CH]CCC#N + [H] | 415.7
- allyl: C=CCCCCC | C=CCC[CH]CC + [H] | 413.6
- methylthio: CCCCSC | CC[CH]CSC + [H] | 407.8
- carboxy: CCCCC(=O)O | CC[CH]CC(=O)O + [H] | 415.9
- formyl: CCCCC=O | CC[CH]CC=O + [H] | 414.4
- methoxycarbonyl: CCCCC(=O)OC | CC[CH]CC(=O)OC + [H] | 415.8
- carbamoyl: CCCCC(N)=O | CC[CH]CC(N)=O + [H] | 418.6
- acetamido: CCCCNC(C)=O | CC[CH]CNC(C)=O + [H] | 417.4
- methylsulfonyl: CCCCS(C)(=O)=O | CC[CH]CS(C)(=O)=O + [H] | 407.7
- hydroxymethyl: CCCCCO | CC[CH]CCO + [H] | 412.5
- isopropyl: CCCCC(C)C | CC[CH]CC(C)C + [H] | 412.4
- tert-butyl: CCCCC(C)(C)C | CC[CH]CC(C)(C)C + [H] | 411.1
- trifluoromethyl: CCCCC(F)(F)F | CC[CH]CC(F)(F)F + [H] | 417.9
- isopropenyl: C=C(C)CCCC | C=C(C)C[CH]CC + [H] | 413.6
- nitro: CCCC[N+](=O)[O-] | CC[CH]C[N+](=O)[O-] + [H] | 416.2
- propargyl: C#CCCCCC | C#CCC[CH]CC + [H] | 414.7
- vinyl: C=CCCCC | C=CC[CH]CC + [H] | 415.3
- chloro: CCCCCl | CC[CH]CCl + [H] | 409.8
- mercapto: CCCCS | CC[CH]CS + [H] | 408.8
- methoxy: CCCCOC | CC[CH]COC + [H] | 418.8
- cyclopropyl: CCCCC1CC1 | CC[CH]CC1CC1 + [H] | 415.6
- hydroxy: 1-butanol, CCCCO | CC[CH]CO + [H] | 416.0
- methylsulfinyl: CCCCS(C)=O | CC[CH]CS(C)=O + [H] | 405.7
- H: butane, CCCC | C[CH]CC + [H] | 412.8
- ethyl: hexane, CCCCCC | CC[CH]CCC + [H] | 413.7
- phenyl: CCCCc1ccccc1 | CC[CH]Cc1ccccc1 + [H] | 415.5
- fluoro: CCCCF | CC[CH]CF + [H] | 417.8
- aminomethyl: CCCCCN | CC[CH]CCN + [H] | 412.4
- ethynyl: C#CCCCC | C#CC[CH]CC + [H] | 418.0
- acetyl: CCCCC(C)=O | CC[CH]CC(C)=O + [H] | 416.7
- cyano: CCCCC#N | CC[CH]CC#N + [H] | 419.7
- amino: CCCCN | CC[CH]CN + [H] | 414.8
- fluoromethyl: CCCCCF | CC[CH]CCF + [H] | 415.0
- acetoxy: CCCCOC(C)=O | CC[CH]COC(C)=O + [H] | 419.3
- methyl: pentane, CCCCC | CC[CH]CC + [H] | 413.8